Calculated torsional energies (gas phase, the rest relaxed at each angle, atoms numbered as in the SMILES, hydrogens last, ±0.4 kJ/mol):

CSCB(C)C:

C1-S2-C3-B4 angle (degrees): energy (kJ/mol)
0: 20
30: 15
60: 9
90: 1
120: 5
150: 12
180: 7
210: 12
240: 5
270: 1
300: 9
330: 15

O=[N+]([O-])c1cnco1:

O1-N2-C4-C5 angle (degrees): energy (kJ/mol)
0: 0
30: 5
60: 17
90: 27
120: 17
150: 4
180: 0
210: 4
240: 17
270: 27
300: 17
330: 5

C=C(C)c1cc(=O)cco1:

C1-C2-C4-C5 angle (degrees): energy (kJ/mol)
0: 10
30: 8
60: 12
90: 20
120: 17
150: 5
180: 0
210: 5
240: 17
270: 20
300: 12
330: 8

C/C(C#N)=C/OC(F)(F)F:

C5-O6-C7-F8 angle (degrees): energy (kJ/mol)
0: 10
30: 5
60: 0
90: 5
120: 10
150: 6
180: 0
210: 6
240: 10
270: 5
300: 0
330: 5

[SiH3][C@@H]1CCC=C1Cc1ccccc1:

C5-C6-C7-C8 angle (degrees): energy (kJ/mol)
0: 2
30: 6
60: 13
90: 6
120: 0
150: 4
180: 15
210: 9
240: 2
270: 5
300: 13
330: 6

CC(C)/C=C/C(C)C:

C1-C2-C4-C5 angle (degrees): energy (kJ/mol)
0: 1
30: 5
60: 9
90: 3
120: 0
150: 4
180: 9
210: 4
240: 0
270: 3
300: 9
330: 5